Spiral cut from lithium fluoride, Li22F22, computed:

Root-mean-square spreads of the atoms along three axes (Å): as cut 3.2 × 3.1 × 2.7, relaxed 3.4 × 1.7 × 1.6

Energy released: 35.5 eV, ±2%

As cut (Å):
F (-3.89, -1.97, 3.91); F (-3.92, 0.02, 1.96); Li (-3.90, -0.02, 3.91); Li (-3.92, 1.95, 1.96); F (-3.93, 1.98, 3.94); F (-3.93, 3.92, 1.97); Li (-3.92, 3.92, 7.81); F (-1.97, -3.94, 3.93); Li (-1.96, -1.98, 3.89); Li (-1.96, 3.97, 1.97); F (-1.92, 3.92, 7.83); Li (-1.98, 3.92, 9.78); F (-1.97, 5.87, 1.96); Li (-1.93, 5.90, 7.82); Li (0.00, -3.94, 3.93); F (-0.02, -3.93, 5.88); F (-0.01, 3.89, 1.95); Li (0.00, 3.91, 7.82); Li (-0.00, 5.84, 1.93); F (0.01, 5.88, 7.86); F (1.95, -3.93, 3.90); Li (1.96, -3.89, 5.87); F (1.98, -1.93, 5.86); F (1.99, 3.92, 0.00); Li (1.95, 3.90, 1.97); Li (1.96, 3.92, 5.89); F (1.97, 3.90, 7.84); Li (1.96, 5.88, -0.01); F (1.94, 5.86, 1.98); F (1.93, 5.87, 5.86); Li (1.97, 5.89, 7.83); Li (3.95, -1.96, 5.89); Li (3.90, -0.01, -0.03); F (3.92, -0.01, 5.88); F (3.88, 1.93, 0.02); Li (3.87, 1.98, 5.86); Li (3.94, 3.91, 0.01); F (3.93, 3.93, 1.98); F (3.95, 3.93, 5.91); Li (3.91, 3.95, 7.85); F (5.88, 0.05, 0.02); Li (5.88, 0.03, 5.90); Li (5.86, 1.94, 0.01); F (5.89, 1.95, 5.87)

Relaxed (Å):
F -3.75 0.92 5.38
F -4.85 0.78 2.86
Li -5.35 1.02 4.57
Li -4.76 2.57 2.86
F -5.43 2.84 4.50
F -3.01 2.73 3.24
Li -3.70 2.75 5.09
F -1.52 0.27 4.01
Li -3.09 0.79 3.42
Li -1.45 3.43 3.90
F -2.03 3.08 5.75
Li -1.95 0.84 5.70
F -1.06 5.19 4.35
Li -1.42 4.80 6.03
Li 0.15 0.72 4.37
F -0.24 0.95 6.35
F 0.22 2.61 4.13
Li -0.09 2.75 6.14
Li 0.65 5.26 3.84
F -0.02 4.42 6.99
F 1.79 0.06 4.68
Li 1.57 0.72 6.42
F 3.29 0.24 6.91
F 1.49 2.32 0.97
Li 1.38 2.97 2.78
Li 3.00 3.31 4.81
F 2.08 2.67 6.49
Li 0.88 3.88 0.64
F 0.83 4.65 2.16
F 2.08 4.89 4.88
Li 1.64 4.46 6.55
Li 3.42 -0.32 5.21
Li 4.68 -0.85 2.33
F 4.78 -0.20 4.05
F 4.29 0.47 1.18
Li 4.82 1.91 3.80
Li 3.01 1.60 1.54
F 3.15 2.50 3.13
F 4.57 2.61 5.43
Li 3.74 1.93 6.82
F 6.45 -0.88 2.06
Li 6.54 0.04 3.58
Li 6.07 0.76 1.36
F 6.36 1.67 2.87